Distorted molecules, computed positions (Å) and forces (eV/Å, ±0.009). Atoms in the order of the SMILES, hydrogens last

**COC(=O)[C@H]1C(=O)NC(=O)[C@@H]1SC**

Energy above the relaxed shape: 0.43 eV

Positions:
C1 -3.51 1.73 0.34
O2 -2.65 0.66 -0.01
C3 -1.38 0.87 0.13
O4 -0.86 1.85 0.52
C5 -0.50 -0.34 -0.42
C6 -0.20 -0.05 -1.86
O7 -0.94 -0.03 -2.80
N8 1.15 0.19 -1.96
C9 1.84 0.07 -0.71
O10 3.05 0.29 -0.56
C11 0.84 -0.46 0.32
S12 1.15 -2.16 0.71
C13 2.71 -2.01 1.63
H14 -3.26 2.59 -0.31
H15 -4.54 1.38 0.14
H16 -3.35 2.01 1.39
H17 -1.12 -1.24 -0.34
H18 1.64 0.38 -2.77
H19 0.88 0.20 1.21
H20 3.45 -1.58 0.94
H21 2.58 -1.38 2.48
H22 3.00 -3.03 1.89

Forces:
C1 -0.04 0.89 -0.03
O2 -1.27 -0.98 -0.19
C3 1.75 -2.61 -1.54
O4 0.80 2.25 1.12
C5 -1.89 0.51 1.50
C6 0.97 -0.05 -0.72
O7 -0.93 -0.01 -0.27
N8 0.60 -0.38 3.52
C9 2.05 0.11 -0.99
O10 -2.89 -0.39 -0.34
C11 0.09 1.64 -0.17
S12 0.16 -0.69 0.30
C13 0.10 -0.29 -1.30
H14 -0.29 -0.39 0.46
H15 0.52 0.16 0.21
H16 -0.27 -0.12 -0.53
H17 0.14 0.03 -0.15
H18 0.64 0.41 -1.57
H19 -0.07 -0.47 -0.42
H20 -0.07 -0.13 0.33
H21 -0.06 0.33 0.71
H22 -0.05 0.17 0.10

**CN(/C=C/c1ccc(C#N)cc1)CCC#N**

Energy above the relaxed shape: 5.70 eV

Positions:
C1 -1.12 -2.22 -1.75
N2 -1.47 -1.73 -0.44
C3 -0.93 -0.60 0.01
C4 -0.17 0.42 -0.72
C5 0.38 1.54 -0.30
C6 1.46 2.17 -0.88
C7 1.97 3.29 -0.55
C8 1.57 3.97 0.50
C9 2.20 5.30 0.81
N10 2.67 6.26 1.23
C11 0.44 3.49 1.23
C12 -0.21 2.21 0.67
C13 -1.80 -2.73 0.54
C14 -0.48 -3.44 1.17
C15 0.17 -4.32 0.26
N16 0.71 -4.90 -0.65
H17 -1.59 -1.43 -2.60
H18 -0.15 -2.30 -2.00
H19 -1.78 -3.10 -1.97
H20 -1.15 -0.07 1.06
H21 0.05 -0.10 -1.67
H22 1.89 1.59 -1.79
H23 2.80 3.79 -1.21
H24 0.07 3.93 1.96
H25 -0.96 1.76 1.27
H26 -2.43 -3.29 0.19
H27 -2.19 -2.20 1.46
H28 0.18 -2.77 1.75
H29 -0.78 -4.02 1.90

Forces:
C1 -6.18 1.86 -2.59
N2 0.14 -0.31 0.23
C3 1.97 7.00 1.59
C4 -3.82 -10.93 -2.53
C5 1.57 3.22 0.49
C6 -0.04 -6.54 -5.32
C7 5.82 3.78 -3.91
C8 -2.75 3.91 5.04
C9 -1.14 -2.25 0.30
N10 0.22 0.50 -0.12
C11 2.97 -6.37 -8.77
C12 1.31 5.47 5.27
C13 7.95 6.64 5.81
C14 -0.29 3.07 -2.62
C15 3.32 -2.34 -5.16
N16 -2.32 2.18 3.94
H17 1.23 -1.62 2.19
H18 3.36 -0.70 -0.34
H19 1.21 0.49 0.36
H20 -0.08 -2.57 -1.90
H21 0.60 1.33 0.09
H22 -0.59 1.21 1.53
H23 -1.49 -1.26 1.36
H24 -3.26 3.98 6.53
H25 -0.95 0.18 0.20
H26 -6.37 -6.46 -3.49
H27 -0.04 -0.45 -1.13
H28 -0.12 0.26 -1.13
H29 -2.23 -3.29 4.08

**O=C(O)C/C=C(/O)CCC(=O)O**

Energy above the relaxed shape: 10.28 eV

Positions:
O1 -1.43 0.08 -1.91
C2 -2.23 0.89 -1.19
O3 -3.56 0.92 -1.60
C4 -1.84 1.58 -0.08
C5 -0.24 1.90 0.01
C6 0.57 0.95 0.60
O7 1.62 1.38 0.56
C8 0.21 -0.40 1.05
C9 0.74 -1.24 0.34
C10 2.01 -1.87 0.31
O11 2.94 -1.03 0.92
O12 2.65 -2.88 -0.34
H13 -3.45 0.13 -2.21
H14 -2.44 1.15 0.85
H15 -2.54 2.50 -0.22
H16 0.09 2.92 -0.22
H17 2.43 0.73 0.82
H18 0.69 -0.48 2.03
H19 -0.99 -0.64 1.23
H20 0.20 -2.38 0.35
H21 0.53 -1.36 -0.85
H22 3.46 -2.99 -0.25

Forces:
O1 -3.93 3.69 3.32
C2 1.60 -7.18 -7.48
O3 2.42 -1.57 -0.16
C4 0.51 4.22 4.43
C5 -5.56 -1.82 1.00
C6 -15.32 -0.31 -2.02
O7 19.80 2.16 1.80
C8 -7.86 9.77 10.57
C9 2.55 -19.27 -14.94
C10 10.88 6.03 3.45
O11 -3.36 -3.55 -1.79
O12 -16.42 1.31 -1.79
H13 -0.83 1.38 0.51
H14 1.62 0.51 -1.57
H15 1.41 -0.36 0.57
H16 -0.03 -0.70 0.04
H17 -2.36 1.26 -0.57
H18 -0.41 0.15 0.53
H19 3.09 1.25 -0.64
H20 0.14 2.03 0.51
H21 -0.06 1.38 1.91
H22 12.14 -0.38 2.29